Calculated vibrations of C=CN(O)c1cn(Cc2cc([N+](=O)[O-])cnn2)nc1C=O, C11H10N6O4 (gas phase, harmonic):

Vibrational wavenumbers, cm⁻¹: 8, 18, 27, 42, 76, 84, 122, 138, 159, 164, 201, 214, 239, 288, 293, 309, 328, 362, 379, 390, 412, 465, 471, 504, 529, 545, 607, 617, 657, 684, 699, 702, 712, 748, 761, 787, 804, 812, 828, 871, 939, 956, 962, 976, 984, 992, 1020, 1022, 1028, 1036, 1109, 1124, 1166, 1184, 1227, 1245, 1266, 1286, 1329, 1361, 1368, 1386, 1393, 1424, 1430, 1438, 1440, 1464, 1482, 1503, 1530, 1586, 1599, 1612, 1655, 1698, 1728, 3004, 3092, 3157, 3180, 3195, 3221, 3232, 3273, 3285, 3598
Zero-point energy: 581.6 kJ/mol
Entropy at 298.15 K (vibrations below 60 cm^-1 counted as 60): 579.1 J/(mol K)
Rotational constants (GHz): 0.521, 0.160, 0.143